**Bonds broken and formed, computed (gas phase, 298.15 K, bond dissociation enthalpies in kJ/mol, from a machine-learned potential, ±1.9 kJ/mol)**

NC(CS)[N+](=O)[O-] + S -> NS + O=[N+]([O-])CCS
Broken: N-C in NC(CS)[N+](=O)[O-] 369, S-H in S 380
Formed: N-S in NS 279, C-H in O=[N+]([O-])CCS 401
ΔH = 749 - 680 = 69 kJ/mol